## Computed reaction energies (isolated molecules, 298.15 K, ±3 kJ/mol)

reaction	type	heat of reaction (kJ/mol)
CC(=O)Cc1onc(C(C)=O)c1Cl + hydrogen chloride (Cl) → CC(=O)Cc1cc(C(C)=O)no1 + chlorine (ClCl)	reverse of the chlorination of the aromatic ring	97.4
N#CN1CCC(Cc2cccc([N+](=O)[O-])c2)C1 + water (O) → N#CN1CCC(Cc2ccccc2)C1 + nitric acid (O[N+](=O)[O-])	reverse of the nitration of the aromatic ring with nitric acid	126.6
OCCCCCn1ccnn1 → [N-]=[N+]=NCCCCCO + acetylene (C#C)	reverse of the addition of acetylene to the azide	281.8
COC(=O)CC1CCC1 + water (O) → carboxymethylcyclobutane (O=C(O)CC1CCC1) + methanol (CO)	reverse of the esterification with methanol	19.9